## Isomers (calculated, gas phase, 298.15 K)

### C11H13N5OS (±0.8 kcal/mol)

isomer: ΔH relative to the lowest isomer listed (kcal/mol)
- N#CC(=O)c1cc(C[C@@H]2CCSN2)ncc1NN: 43.4
- CC[C@@H](C)c1ccc(C(=O)Nc2ncsn2)nn1: 7.0
- CCc1c(CC(=O)n2cncn2)ncnc1SC: 0.0

### C11H13NO3 (±0.2 kcal/mol)

- CC(=O)O/C=C/OCc1ccc(N)cc1: 0.1
- CC(=O)O/C=C\OCc1ccc(N)cc1: 0.0

### C6H8N2O2S (±0.5 kcal/mol)

- CN(C)c1cscc1[N+](=O)[O-]: 70.4
- CN(C)c1ccc([N+](=O)[O-])s1: 66.9
- COC(=O)c1cc(SC)[nH]n1: 0.0

### C9H9FN4O5 (±0.8 kcal/mol)

- CC(=O)N[C@@]1(O)N[C@]1(F)Oc1ccnc([N+](=O)[O-])c1: 7.6
- COc1oc(C#N)c(NO)c1C(=O)NNC(=O)CF: 0.0

### C12H9NO4 (±0.7 kcal/mol)

- C#CCC(=O)C(=O)Cc1ccc([N+](=O)[O-])cc1: 138.5
- O=C(Cc1ccco1)c1ccc([N+](=O)[O-])cc1: 106.3
- N#Cc1ccc(COC(=O)/C=C/C(=O)O)cc1: 29.1
- COC(=O)c1ccc2ccc(C(=O)O)cc2n1: 6.1
- CC(=O)Oc1ccc2ccc(C(=O)O)cc2n1: 0.0

### C8H16N2O2 (±0.2 kcal/mol)

- CCO[C@@H]1CN[C@H]1C(=O)CNC: 2.1
- CCO[C@@H]1CN[C@@H]1C(=O)CNC: 0.0

### C9H15ClO3 (±0.2 kcal/mol)

- COC(=O)CCO[C@@H]1CCC[C@@H]1Cl: 1.9
- COC(=O)CCO[C@@H]1CCC[C@H]1Cl: 0.0

### C6H7NO2 (±0.4 kcal/mol)

- C#CCC(=N)C(=O)OC: 49.1
- N#C[C@@H](C=O)/C=C/CO: 35.9
- NC(=O)CC=C=CC=O: 30.9
- N#CCC/C=C/C(=O)O: 4.7
- N#CC[C@@H]1CCOC1=O: 0.0